Electron affinities of radicals (computed, gas phase, 298.15 K, from a machine-learned potential, ±0.5 kcal/mol)

radical: anion, electron affinity (kcal/mol)
- CN(CS)C(=O)CC[NH]: CN(CS)C(=O)CC[NH-], 31.1
- CN(CS(C)(=O)=O)C(=O)[CH]N: CN(CS(C)(=O)=O)C(=O)[CH-]N, 35.4
- CN(CS(C)(=O)=O)C(=O)[CH]O: CN(CS(C)(=O)=O)C(=O)[CH-]O, 41.3
- CN(CS)C(=O)[CH]F: CN(CS)C(=O)[CH-]F, 42.0
- CN(CS(C)(=O)=O)C(=O)C[NH]: CN(CS(C)(=O)=O)C(=O)C[NH-], 42.9
- CN(CS)C(=O)[CH]CN: CN(CS)C(=O)[CH-]CN, 45.9
- CN(CS)C(=O)[CH]c1ccccc1: CN(CS)C(=O)[CH-]c1ccccc1, 48.8
- CN(CS(C)(=O)=O)C(=O)[CH]Cc1ccccc1: CN(CS(C)(=O)=O)C(=O)[CH-]Cc1ccccc1, 53.8
- CN([CH]S(C)(=O)=O)C(=O)CCc1ccccc1: CN([CH-]S(C)(=O)=O)C(=O)CCc1ccccc1, 54.0
- CN([CH]S(C)(=O)=O)C(=O)Cc1ccccc1: CN([CH-]S(C)(=O)=O)C(=O)Cc1ccccc1, 54.1
- CN(CS(C)(=O)=O)C(=O)[CH]c1ccccc1: CN(CS(C)(=O)=O)C(=O)[CH-]c1ccccc1, 55.8
- CN([CH]S(C)(=O)=O)C(=O)CN: CN([CH-]S(C)(=O)=O)C(=O)CN, 56.2
- CN(CS(C)(=O)=O)C(=O)[CH]Cl: CN(CS(C)(=O)=O)C(=O)[CH-]Cl, 56.4
- CN(CS(C)(=O)=O)C(=O)[CH]CO: CN(CS(C)(=O)=O)C(=O)[CH-]CO, 58.3
- CN([CH]S(C)(=O)=O)C(=O)CCO: CN([CH-]S(C)(=O)=O)C(=O)CCO, 58.9
- [CH2]S(=O)(=O)CN(C)C(=O)Cc1ccccc1: [CH2-]S(=O)(=O)CN(C)C(=O)Cc1ccccc1, 60.1
- CN([CH]S(C)(=O)=O)C(=O)CCl: CN([CH-]S(C)(=O)=O)C(=O)CCl, 60.6
- [CH2]S(=O)(=O)CN(C)C(=O)CCc1ccccc1: [CH2-]S(=O)(=O)CN(C)C(=O)CCc1ccccc1, 60.6
- CN([CH]S(C)(=O)=O)C(=O)CO: CN([CH-]S(C)(=O)=O)C(=O)CO, 60.8
- CN(C[S])C(=O)CCN: CN(C[S-])C(=O)CCN, 60.9
- [CH2]S(=O)(=O)CN(C)C(=O)CN: [CH2-]S(=O)(=O)CN(C)C(=O)CN, 61.2
- CN(C[S])C(=O)Cc1ccccc1: CN(C[S-])C(=O)Cc1ccccc1, 61.7
- CN(C[S])C(=O)CF: CN(C[S-])C(=O)CF, 63.3
- [CH2]S(=O)(=O)CN(C)C(=O)CO: [CH2-]S(=O)(=O)CN(C)C(=O)CO, 63.4
- [CH2]S(=O)(=O)CN(C)C(=O)CCO: [CH2-]S(=O)(=O)CN(C)C(=O)CCO, 63.8
- [CH2]S(=O)(=O)CN(C)C(=O)CCl: [CH2-]S(=O)(=O)CN(C)C(=O)CCl, 64.2
- CN(CS(C)(=O)=O)C(=O)CC[O]: CN(CS(C)(=O)=O)C(=O)CC[O-], 64.8
- CN(CS)C(=O)[CH]C(F)(F)F: CN(CS)C(=O)[CH-]C(F)(F)F, 64.9
- CN(CS)C(=O)[CH]C#N: CN(CS)C(=O)[CH-]C#N, 66.8
- CN(C[S])C(=O)CC(F)(F)F: CN(C[S-])C(=O)CC(F)(F)F, 66.9
- CN([CH]S(C)(=O)=O)C(=O)C[N+](=O)[O-]: CN([CH-]S(C)(=O)=O)C(=O)C[N+](=O)[O-], 68.4
- [CH2]S(=O)(=O)CN(C)C(=O)C[N+](=O)[O-]: [CH2-]S(=O)(=O)CN(C)C(=O)C[N+](=O)[O-], 68.9
- CN(C[S])C(=O)CC#N: CN(C[S-])C(=O)CC#N, 69.2
- CN(CS(C)(=O)=O)C(=O)C[O]: CN(CS(C)(=O)=O)C(=O)C[O-], 71.7